**Enthalpies of homolysis (calculated, gas phase, 298.15 K, ±0.4 kcal/mol)**

**CC(C)(C)C=O**

bond,radicals formed,enthalpy of homolysis (kcal/mol)
C-C,[CH3] (methyl radical) + C[C](C)C=O,76.4
C-C,C[C](C)C (tert-butyl radical) + [CH]=O (formyl radical),81.1
C-H,CC(C)(C)[C]=O + [H] (hydrogen atom),89.1
C-H,[CH2]C(C)(C)C=O + [H] (hydrogen atom),101.6

**COC=O (methyl formate)**

bond,radicals formed,enthalpy of homolysis (kcal/mol)
C-O,[CH3] (methyl radical) + [O]C=O,90.2
C-H,CO[C]=O + [H] (hydrogen atom),99.4
C-H,[CH2]OC=O + [H] (hydrogen atom),99.7
C-O,C[O] (methoxy radical) + [CH]=O (formyl radical),100.3